Conformers, calculated (isolated molecules, atoms numbered as in the SMILES, hydrogens last, machine-learned potential, ±0.1 kcal/mol)

**O=C(Oc1ccc2c(c1)CCC2)[C@H]1C[C@H]2[C@@H]3CCSC[C@@H]3[C@H]2C1**

conformer	shape	relative energy (kcal/mol)
1	O1-C2-O3-C4 0°; C2-O3-C4-C5 -70°; O1-C2-C13-C14 -55°	0.00
2	O1-C2-O3-C4 2°; C2-O3-C4-C5 61°; O1-C2-C13-C14 -101°	0.14
3	O1-C2-O3-C4 -2°; C2-O3-C4-C5 118°; O1-C2-C13-C14 -41°	0.58
4	O1-C2-O3-C4 -4°; C2-O3-C4-C5 -62°; O1-C2-C13-C14 -31°	0.72
5	O1-C2-O3-C4 1°; C2-O3-C4-C5 77°; O1-C2-C13-C14 123°	1.50

**O=C(Oc1ccc2c(n1)NCCCC2)N1CCCC[C@H]1F**

conformer	shape	relative energy (kcal/mol)
1	O1-C2-O3-C4 -12°; C2-O3-C4-C5 109°; O1-C2-N15-C16 8°	0.00
2	O1-C2-O3-C4 -3°; C2-O3-C4-C5 -65°; O1-C2-N15-C16 10°	0.11
3	O1-C2-O3-C4 -1°; C2-O3-C4-C5 71°; O1-C2-N15-C16 -171°	0.12
4	O1-C2-O3-C4 11°; C2-O3-C4-C5 -101°; O1-C2-N15-C16 1°	1.32
5	O1-C2-O3-C4 -2°; C2-O3-C4-C5 -66°; O1-C2-N15-C16 4°	2.62

**O=C(Oc1ccc2ccccc2c1)[C@H]1CCCc2cncnc21**

conformer	shape	relative energy (kcal/mol)
1	O1-C2-O3-C4 -8°; C2-O3-C4-C5 -64°; O1-C2-C14-C15 -53°	0.00
2	O1-C2-O3-C4 8°; C2-O3-C4-C5 60°; O1-C2-C14-C15 107°	0.01
3	O1-C2-O3-C4 -5°; C2-O3-C4-C5 101°; O1-C2-C14-C15 -55°	0.47
4	O1-C2-O3-C4 2°; C2-O3-C4-C5 -68°; O1-C2-C14-C15 77°	0.66

**O=C(Oc1ccc2cccnc2c1)C1CCCC1**

conformer	shape	relative energy (kcal/mol)
1	O1-C2-O3-C4 -2°; C2-O3-C4-C5 65°; O1-C2-C14-C15 -13°	0.00
2	O1-C2-O3-C4 -3°; C2-O3-C4-C5 -59°; O1-C2-C14-C15 103°	0.02
3	O1-C2-O3-C4 0°; C2-O3-C4-C5 -59°; O1-C2-C14-C15 18°	0.03
4	O1-C2-O3-C4 0°; C2-O3-C4-C5 60°; O1-C2-C14-C15 -17°	0.04
5	O1-C2-O3-C4 -1°; C2-O3-C4-C5 -63°; O1-C2-C14-C15 -130°	0.53

**O=C(Oc1ccc2ccncc2c1)[C@H]1CNc2ccccc21**

conformer	shape	relative energy (kcal/mol)
1	O1-C2-O3-C4 -8°; C2-O3-C4-C5 -61°; O1-C2-C14-C15 -15°	0.00
2	O1-C2-O3-C4 -3°; C2-O3-C4-C5 136°; O1-C2-C14-C15 -2°	0.78
3	O1-C2-O3-C4 -7°; C2-O3-C4-C5 119°; O1-C2-C14-C15 -16°	1.23
4	O1-C2-O3-C4 -2°; C2-O3-C4-C5 -61°; O1-C2-C14-C15 -127°	1.54
5	O1-C2-O3-C4 2°; C2-O3-C4-C5 -137°; O1-C2-C14-C15 146°	1.85

**O=C(Oc1ccc2ncccc2c1)c1ccccc1**

conformer	shape	relative energy (kcal/mol)
1	O1-C2-O3-C4 -2°; C2-O3-C4-C5 -62°; O1-C2-C14-C15 178°	0.00
2	O1-C2-O3-C4 3°; C2-O3-C4-C5 68°; O1-C2-C14-C15 -174°	0.04
3	O1-C2-O3-C4 -140°; C2-O3-C4-C5 -146°; O1-C2-C14-C15 -151°	5.96
4	O1-C2-O3-C4 -144°; C2-O3-C4-C5 41°; O1-C2-C14-C15 -147°	6.35